Effects of one substituent, calculated (isolated molecules, 298.15 K, ±2 kJ/mol)

Bond dissociation enthalpy:

substituent	molecule	product	bond dissociation enthalpy (kJ/mol)
fluoro	COC(CF)(CC(=O)O)OC	C[O] + CO[C](CF)CC(=O)O	359
methoxymethyl	COCCC(CC(=O)O)(OC)OC	COCC[C](CC(=O)O)OC + C[O]	363
4-pyridyl	COC(CC(=O)O)(Cc1ccncc1)OC	C[O] + CO[C](CC(=O)O)Cc1ccncc1	369
carboxymethyl	COC(CCC(=O)O)(CC(=O)O)OC	C[O] + CO[C](CCC(=O)O)CC(=O)O	370
H	COC(C)(CC(=O)O)OC	C[O] + CO[C](C)CC(=O)O	373
methyl	CCC(CC(=O)O)(OC)OC	CC[C](CC(=O)O)OC + C[O]	375

substituent	molecule	product	bond dissociation enthalpy (kJ/mol)
vinyl	C=COC(C=C)C=C	C=C[CH]OC=C + [CH]=C	347
4-nitrophenyl	C=COC(C=C)c1ccc([N+](=O)[O-])cc1	C=CO[CH]c1ccc([N+](=O)[O-])cc1 + [CH]=C	355
4-cyanophenyl	C=COC(C=C)c1ccc(C#N)cc1	C=CO[CH]c1ccc(C#N)cc1 + [CH]=C	356
2-thienyl	C=COC(C=C)c1cccs1	C=CO[CH]c1cccs1 + [CH]=C	358
isopropenyl	C=COC(C=C)C(=C)C	C=CO[CH]C(=C)C + [CH]=C	359
4-(trifluoromethyl)phenyl	C=COC(C=C)c1ccc(C(F)(F)F)cc1	C=CO[CH]c1ccc(C(F)(F)F)cc1 + [CH]=C	360
phenyl	C=COC(C=C)c1ccccc1	C=CO[CH]c1ccccc1 + [CH]=C	362
4-aminophenyl	C=COC(C=C)c1ccc(N)cc1	C=CO[CH]c1ccc(N)cc1 + [CH]=C	362
4-fluorophenyl	C=COC(C=C)c1ccc(F)cc1	C=CO[CH]c1ccc(F)cc1 + [CH]=C	363
4-methoxyphenyl	C=COC(C=C)c1ccc(OC)cc1	C=CO[CH]c1ccc(OC)cc1 + [CH]=C	364
acetyl	C=COC(C=C)C(C)=O	C=CO[CH]C(C)=O + [CH]=C	371
carboxy	C=COC(C=C)C(=O)O	C=CO[CH]C(=O)O + [CH]=C	377
dihydroxyboryl	C=COC(C=C)B(O)O	C=CO[CH]B(O)O + [CH]=C	377
cyano	C=COC(C#N)C=C	C=CO[CH]C#N + [CH]=C	378
silyl	C=COC([SiH3])C=C	C=CO[CH][SiH3] + [CH]=C	388
trimethylsilyl	C=COC(C=C)[Si](C)(C)C	C=CO[CH][Si](C)(C)C + [CH]=C	394
methylthio	C=COC(C=C)SC	C=CO[CH]SC + [CH]=C	397
chloromethyl	C=COC(C=C)CCl	C=CO[CH]CCl + [CH]=C	400
mercapto	C=COC(S)C=C	C=CO[CH]S + [CH]=C	400
cyclopropyl	C=COC(C=C)C1CC1	C=CO[CH]C1CC1 + [CH]=C	401
fluoromethyl	C=COC(C=C)CF	C=CO[CH]CF + [CH]=C	405
nitro	C=COC(C=C)[N+](=O)[O-]	C=CO[CH][N+](=O)[O-] + [CH]=C	407
methyl	C=COC(C)C=C	C=CO[CH]C + [CH]=C	407
2-oxopropyl	C=COC(C=C)CC(C)=O	C=CO[CH]CC(C)=O + [CH]=C	408
ethyl	C=COC(C=C)CC	C=CO[CH]CC + [CH]=C	409
allyl	C=CCC(C=C)OC=C	C=CC[CH]OC=C + [CH]=C	409
carboxymethyl	C=COC(C=C)CC(=O)O	C=CO[CH]CC(=O)O + [CH]=C	410
methoxymethyl	C=COC(C=C)COC	C=CO[CH]COC + [CH]=C	410
amino	C=COC(N)C=C	C=CO[CH]N + [CH]=C	410
benzyl	C=COC(C=C)Cc1ccccc1	C=CO[CH]Cc1ccccc1 + [CH]=C	411
trifluoromethyl	C=COC(C=C)C(F)(F)F	C=CO[CH]C(F)(F)F + [CH]=C	411
aminomethyl	C=COC(C=C)CN	C=CO[CH]CN + [CH]=C	411
propargyl	C#CCC(C=C)OC=C	C#CC[CH]OC=C + [CH]=C	412
hydroxy	C=COC(O)C=C	C=CO[CH]O + [CH]=C	412
H	C=CCOC=C	[CH]=C + [CH2]OC=C	412
hydroxymethyl	C=COC(C=C)CO	C=CO[CH]CO + [CH]=C	414
methylsulfonyl	C=COC(C=C)S(C)(=O)=O	C=CO[CH]S(C)(=O)=O + [CH]=C	417
phenoxy	C=COC(C=C)Oc1ccccc1	C=CO[CH]Oc1ccccc1 + [CH]=C	417
methoxy	C=COC(C=C)OC	C=CO[CH]OC + [CH]=C	417
fluoro	C=COC(F)C=C	C=CO[CH]F + [CH]=C	429

Proton affinity:

substituent	molecule	product	proton affinity (kJ/mol)
nitro	CN(C)c1csc([N+](=O)[O-])n1	CN(C)c1csc([N+](=O)[O-])[nH+]1	875
cyano	CN(C)c1csc(C#N)n1	CN(C)c1csc(C#N)[nH+]1	879
fluoro	CN(C)c1csc(F)n1	CN(C)c1csc(F)[nH+]1	883
methylsulfonyl	CN(C)c1csc(S(C)(=O)=O)n1	CN(C)c1csc(S(C)(=O)=O)[nH+]1	903
chloro	CN(C)c1csc(Cl)n1	CN(C)c1csc(Cl)[nH+]1	904
bromo	CN(C)c1csc(Br)n1	CN(C)c1csc(Br)[nH+]1	909
formyl	CN(C)c1csc(C=O)n1	CN(C)c1csc(C=O)[nH+]1	911
hydroxy	CN(C)c1csc(O)n1	CN(C)c1csc(O)[nH+]1	914
carbamoyl	CN(C)c1csc(C(N)=O)n1	CN(C)c1csc(C(N)=O)[nH+]1	919
mercapto	CN(C)c1csc(S)n1	CN(C)c1csc(S)[nH+]1	924
acetyl	CC(=O)c1nc(N(C)C)cs1	CC(=O)c1[nH+]c(N(C)C)cs1	926
ethynyl	C#Cc1nc(N(C)C)cs1	C#Cc1[nH+]c(N(C)C)cs1	931
acetoxy	CC(=O)Oc1nc(N(C)C)cs1	CC(=O)Oc1[nH+]c(N(C)C)cs1	935
methoxy	COc1nc(N(C)C)cs1	COc1[nH+]c(N(C)C)cs1	936
methoxycarbonyl	COC(=O)c1nc(N(C)C)cs1	COC(=O)c1[nH+]c(N(C)C)cs1	938
vinyl	C=Cc1nc(N(C)C)cs1	C=Cc1[nH+]c(N(C)C)cs1	940
methylthio	CSc1nc(N(C)C)cs1	CSc1[nH+]c(N(C)C)cs1	942
amino	CN(C)c1csc(N)n1	CN(C)c1csc(N)[nH+]1	945
hydroxymethyl	CN(C)c1csc(CO)n1	CN(C)c1csc(CO)[nH+]1	945
ethyl	CCc1nc(N(C)C)cs1	CCc1[nH+]c(N(C)C)cs1	947
cyclopropyl	CN(C)c1csc(C2CC2)n1	CN(C)c1csc(C2CC2)[nH+]1	948
phenyl	CN(C)c1csc(-c2ccccc2)n1	CN(C)c1csc(-c2ccccc2)[nH+]1	950
isopropyl	CC(C)c1nc(N(C)C)cs1	CC(C)c1[nH+]c(N(C)C)cs1	950
acetamido	CC(=O)Nc1nc(N(C)C)cs1	CC(=O)Nc1[nH+]c(N(C)C)cs1	952
tert-butyl	CN(C)c1csc(C(C)(C)C)n1	CN(C)c1csc(C(C)(C)C)[nH+]1	955
benzyl	CN(C)c1csc(Cc2ccccc2)n1	CN(C)c1csc(Cc2ccccc2)[nH+]1	962
aminomethyl	CN(C)c1csc(CN)n1	CN(C)c1csc(CN)[nH+]1	963
dimethylamino	CN(C)c1csc(N(C)C)n1	CN(C)c1csc(N(C)C)[nH+]1	971